Calculated enthalpies of homolysis of C=CC(=C)C(C)(C)C (gas phase, 298.15 K, machine-learned potential, ±1.9 kJ/mol):

bond: radicals formed; enthalpy of homolysis (kJ/mol)
C-C: C=CC(=C)[C](C)C + methyl radical, [CH3]; 310.7
C-C: C=[C]C=C + tert-butyl radical, C[C](C)C; 354.1
C-H: C=[C]C(=C)C(C)(C)C + hydrogen atom, [H]; 414.4
C-H: [CH2]C(C)(C)C(=C)C=C + hydrogen atom, [H]; 425.3
C-C: vinyl radical, [CH]=C + C=[C]C(C)(C)C; 455.4
C-H: [CH]=CC(=C)C(C)(C)C + hydrogen atom, [H]; 459.0
C-H: [CH]=C(C=C)C(C)(C)C + hydrogen atom, [H]; 465.5